Computed enthalpies of homolysis (gas phase, 298.15 K, ±0.8 kcal/mol):

CCC(CO)c1cc(C(C)c2ccccc2)ccc1[Si](C)(C)C

{"bond": "C-H", "radicals_formed": "CCC(CO)c1cc(C(C)c2cc[c]cc2)ccc1[Si](C)(C)C + hydrogen atom ([H])", "enthalpy_of_homolysis_kcal_per_mol": 112.9}
{"bond": "C-H", "radicals_formed": "CCC(CO)c1cc(C(C)c2[c]cccc2)ccc1[Si](C)(C)C + hydrogen atom ([H])", "enthalpy_of_homolysis_kcal_per_mol": 112.6}
{"bond": "C-H", "radicals_formed": "CCC(CO)c1cc(C(C)c2c[c]ccc2)ccc1[Si](C)(C)C + hydrogen atom ([H])", "enthalpy_of_homolysis_kcal_per_mol": 112.5}
{"bond": "C-H", "radicals_formed": "CCC(CO)c1cc(C(C)c2ccccc2)[c]cc1[Si](C)(C)C + hydrogen atom ([H])", "enthalpy_of_homolysis_kcal_per_mol": 111.9}
{"bond": "C-H", "radicals_formed": "CCC(CO)c1[c]c(C(C)c2ccccc2)ccc1[Si](C)(C)C + hydrogen atom ([H])", "enthalpy_of_homolysis_kcal_per_mol": 110.7}
{"bond": "C-H", "radicals_formed": "CCC(CO)c1cc(C(C)c2ccccc2)c[c]c1[Si](C)(C)C + hydrogen atom ([H])", "enthalpy_of_homolysis_kcal_per_mol": 109.9}
{"bond": "O-H", "radicals_formed": "CCC(C[O])c1cc(C(C)c2ccccc2)ccc1[Si](C)(C)C + hydrogen atom ([H])", "enthalpy_of_homolysis_kcal_per_mol": 104.6}
{"bond": "C-Si", "radicals_formed": "CCC(CO)c1[c]ccc(C(C)c2ccccc2)c1 + C[Si](C)C", "enthalpy_of_homolysis_kcal_per_mol": 102.2}
{"bond": "C-H", "radicals_formed": "[CH2]C(c1ccccc1)c1ccc([Si](C)(C)C)c(C(CC)CO)c1 + hydrogen atom ([H])", "enthalpy_of_homolysis_kcal_per_mol": 101.9}
{"bond": "C-H", "radicals_formed": "[CH2]CC(CO)c1cc(C(C)c2ccccc2)ccc1[Si](C)(C)C + hydrogen atom ([H])", "enthalpy_of_homolysis_kcal_per_mol": 101.2}
{"bond": "C-H", "radicals_formed": "[CH2][Si](C)(C)c1ccc(C(C)c2ccccc2)cc1C(CC)CO + hydrogen atom ([H])", "enthalpy_of_homolysis_kcal_per_mol": 100.9}
{"bond": "C-C", "radicals_formed": "CC[CH]CO + CC(c1c[c]c([Si](C)(C)C)cc1)c1ccccc1", "enthalpy_of_homolysis_kcal_per_mol": 100.0}
{"bond": "C-H", "radicals_formed": "C[CH]C(CO)c1cc(C(C)c2ccccc2)ccc1[Si](C)(C)C + hydrogen atom ([H])", "enthalpy_of_homolysis_kcal_per_mol": 98.3}
{"bond": "C-O", "radicals_formed": "[CH2]C(CC)c1cc(C(C)c2ccccc2)ccc1[Si](C)(C)C + hydroxyl radical ([OH])", "enthalpy_of_homolysis_kcal_per_mol": 95.1}
{"bond": "C-H", "radicals_formed": "CC[C](CO)c1cc(C(C)c2ccccc2)ccc1[Si](C)(C)C + hydrogen atom ([H])", "enthalpy_of_homolysis_kcal_per_mol": 95.0}
{"bond": "C-H", "radicals_formed": "CCC([CH]O)c1cc(C(C)c2ccccc2)ccc1[Si](C)(C)C + hydrogen atom ([H])", "enthalpy_of_homolysis_kcal_per_mol": 94.6}
{"bond": "C-Si", "radicals_formed": "CCC(CO)c1cc(C(C)c2ccccc2)ccc1[Si](C)C + methyl radical ([CH3])", "enthalpy_of_homolysis_kcal_per_mol": 91.1}
{"bond": "C-C", "radicals_formed": "methyl radical ([CH3]) + [CH2]C(CO)c1cc(C(C)c2ccccc2)ccc1[Si](C)(C)C", "enthalpy_of_homolysis_kcal_per_mol": 89.5}
{"bond": "C-C", "radicals_formed": "CCC(CO)c1c[c]ccc1[Si](C)(C)C + C[CH]c1ccccc1", "enthalpy_of_homolysis_kcal_per_mol": 89.5}
{"bond": "C-C", "radicals_formed": "C[CH]c1ccc([Si](C)(C)C)c(C(CC)CO)c1 + phenyl radical ([c]1ccccc1)", "enthalpy_of_homolysis_kcal_per_mol": 89.0}
{"bond": "C-H", "radicals_formed": "CCC(CO)c1cc([C](C)c2ccccc2)ccc1[Si](C)(C)C + hydrogen atom ([H])", "enthalpy_of_homolysis_kcal_per_mol": 83.0}
{"bond": "C-C", "radicals_formed": "ethyl radical ([CH2]C) + CC(c1ccccc1)c1ccc([Si](C)(C)C)c([CH]CO)c1", "enthalpy_of_homolysis_kcal_per_mol": 78.2}
{"bond": "C-C", "radicals_formed": "CC[CH]c1cc(C(C)c2ccccc2)ccc1[Si](C)(C)C + [CH2]O", "enthalpy_of_homolysis_kcal_per_mol": 75.0}
{"bond": "C-C", "radicals_formed": "CCC(CO)c1cc([CH]c2ccccc2)ccc1[Si](C)(C)C + methyl radical ([CH3])", "enthalpy_of_homolysis_kcal_per_mol": 72.0}

CCC(CO)c1cc(NCC2CC(CO)CS2)cc(N(C)C)c1

{"bond": "C-H", "radicals_formed": "CCC(CO)c1[c]c(NCC2CC(CO)CS2)cc(N(C)C)c1 + hydrogen atom ([H])", "enthalpy_of_homolysis_kcal_per_mol": 114.4}
{"bond": "C-H", "radicals_formed": "CCC(CO)c1cc(NCC2CC(CO)CS2)[c]c(N(C)C)c1 + hydrogen atom ([H])", "enthalpy_of_homolysis_kcal_per_mol": 113.3}
{"bond": "C-H", "radicals_formed": "CCC(CO)c1[c]c(N(C)C)cc(NCC2CC(CO)CS2)c1 + hydrogen atom ([H])", "enthalpy_of_homolysis_kcal_per_mol": 112.7}
{"bond": "O-H", "radicals_formed": "CCC(CO)c1cc(NCC2CC(C[O])CS2)cc(N(C)C)c1 + hydrogen atom ([H])", "enthalpy_of_homolysis_kcal_per_mol": 108.5}
{"bond": "O-H", "radicals_formed": "CCC(C[O])c1cc(NCC2CC(CO)CS2)cc(N(C)C)c1 + hydrogen atom ([H])", "enthalpy_of_homolysis_kcal_per_mol": 106.8}
{"bond": "C-C", "radicals_formed": "CC[CH]CO + CN(C)c1c[c]cc(NCC2CC(CO)CS2)c1", "enthalpy_of_homolysis_kcal_per_mol": 106.0}
{"bond": "C-N", "radicals_formed": "CCC(CO)c1c[c]cc(N(C)C)c1 + [NH]CC1CC(CO)CS1", "enthalpy_of_homolysis_kcal_per_mol": 104.0}
{"bond": "C-H", "radicals_formed": "[CH2]CC(CO)c1cc(NCC2CC(CO)CS2)cc(N(C)C)c1 + hydrogen atom ([H])", "enthalpy_of_homolysis_kcal_per_mol": 102.9}
{"bond": "C-H", "radicals_formed": "C[CH]C(CO)c1cc(NCC2CC(CO)CS2)cc(N(C)C)c1 + hydrogen atom ([H])", "enthalpy_of_homolysis_kcal_per_mol": 99.8}
{"bond": "C-H", "radicals_formed": "CCC(CO)c1cc(NCC2C[C](CO)CS2)cc(N(C)C)c1 + hydrogen atom ([H])", "enthalpy_of_homolysis_kcal_per_mol": 99.2}
{"bond": "C-O", "radicals_formed": "[CH2]C1CSC(CNc2cc(C(CC)CO)cc(N(C)C)c2)C1 + hydroxyl radical ([OH])", "enthalpy_of_homolysis_kcal_per_mol": 97.7}
{"bond": "C-H", "radicals_formed": "CCC([CH]O)c1cc(NCC2CC(CO)CS2)cc(N(C)C)c1 + hydrogen atom ([H])", "enthalpy_of_homolysis_kcal_per_mol": 97.5}
{"bond": "C-O", "radicals_formed": "[CH2]C(CC)c1cc(NCC2CC(CO)CS2)cc(N(C)C)c1 + hydroxyl radical ([OH])", "enthalpy_of_homolysis_kcal_per_mol": 97.1}
{"bond": "C-H", "radicals_formed": "CCC(CO)c1cc(NCC2[CH]C(CO)CS2)cc(N(C)C)c1 + hydrogen atom ([H])", "enthalpy_of_homolysis_kcal_per_mol": 96.7}
{"bond": "C-H", "radicals_formed": "CCC(CO)c1cc(NCC2CC([CH]O)CS2)cc(N(C)C)c1 + hydrogen atom ([H])", "enthalpy_of_homolysis_kcal_per_mol": 96.1}
{"bond": "C-N", "radicals_formed": "CCC(CO)c1c[c]cc(NCC2CC(CO)CS2)c1 + C[N]C", "enthalpy_of_homolysis_kcal_per_mol": 95.9}
{"bond": "C-H", "radicals_formed": "CCC(CO)c1cc(NCC2CC(CO)[CH]S2)cc(N(C)C)c1 + hydrogen atom ([H])", "enthalpy_of_homolysis_kcal_per_mol": 93.7}
{"bond": "C-H", "radicals_formed": "CC[C](CO)c1cc(NCC2CC(CO)CS2)cc(N(C)C)c1 + hydrogen atom ([H])", "enthalpy_of_homolysis_kcal_per_mol": 92.7}
{"bond": "C-H", "radicals_formed": "CCC(CO)c1cc(N[CH]C2CC(CO)CS2)cc(N(C)C)c1 + hydrogen atom ([H])", "enthalpy_of_homolysis_kcal_per_mol": 92.2}
{"bond": "C-H", "radicals_formed": "[CH2]N(C)c1cc(NCC2CC(CO)CS2)cc(C(CC)CO)c1 + hydrogen atom ([H])", "enthalpy_of_homolysis_kcal_per_mol": 91.6}
{"bond": "C-H", "radicals_formed": "CCC(CO)c1cc(NC[C]2CC(CO)CS2)cc(N(C)C)c1 + hydrogen atom ([H])", "enthalpy_of_homolysis_kcal_per_mol": 91.5}
{"bond": "C-C", "radicals_formed": "methyl radical ([CH3]) + [CH2]C(CO)c1cc(NCC2CC(CO)CS2)cc(N(C)C)c1", "enthalpy_of_homolysis_kcal_per_mol": 91.0}
{"bond": "N-H", "radicals_formed": "CCC(CO)c1cc([N]CC2CC(CO)CS2)cc(N(C)C)c1 + hydrogen atom ([H])", "enthalpy_of_homolysis_kcal_per_mol": 90.7}
{"bond": "C-C", "radicals_formed": "CCC(CO)c1cc(NCC2C[CH]CS2)cc(N(C)C)c1 + [CH2]O", "enthalpy_of_homolysis_kcal_per_mol": 87.9}
{"bond": "C-C", "radicals_formed": "ethyl radical ([CH2]C) + CN(C)c1cc([CH]CO)cc(NCC2CC(CO)CS2)c1", "enthalpy_of_homolysis_kcal_per_mol": 82.4}
{"bond": "C-C", "radicals_formed": "CC[CH]c1cc(NCC2CC(CO)CS2)cc(N(C)C)c1 + [CH2]O", "enthalpy_of_homolysis_kcal_per_mol": 78.4}
{"bond": "C-N", "radicals_formed": "CCC(CO)c1cc([NH])cc(N(C)C)c1 + [CH2]C1CC(CO)CS1", "enthalpy_of_homolysis_kcal_per_mol": 76.5}
{"bond": "C-C", "radicals_formed": "[CH2]Nc1cc(C(CC)CO)cc(N(C)C)c1 + OCC1C[CH]SC1", "enthalpy_of_homolysis_kcal_per_mol": 75.4}
{"bond": "C-N", "radicals_formed": "CCC(CO)c1cc([N]C)cc(NCC2CC(CO)CS2)c1 + methyl radical ([CH3])", "enthalpy_of_homolysis_kcal_per_mol": 71.0}

CCC(CO)c1ccncc1

{"bond": "C-H", "radicals_formed": "CCC(CO)c1[c]cncc1 + hydrogen atom ([H])", "enthalpy_of_homolysis_kcal_per_mol": 112.6}
{"bond": "C-H", "radicals_formed": "CCC(CO)c1c[c]ncc1 + hydrogen atom ([H])", "enthalpy_of_homolysis_kcal_per_mol": 107.4}
{"bond": "O-H", "radicals_formed": "CCC(C[O])c1ccncc1 + hydrogen atom ([H])", "enthalpy_of_homolysis_kcal_per_mol": 105.3}
{"bond": "C-C", "radicals_formed": "CC[CH]CO + [c]1ccncc1", "enthalpy_of_homolysis_kcal_per_mol": 102.8}
{"bond": "C-H", "radicals_formed": "[CH2]CC(CO)c1ccncc1 + hydrogen atom ([H])", "enthalpy_of_homolysis_kcal_per_mol": 101.7}
{"bond": "C-H", "radicals_formed": "C[CH]C(CO)c1ccncc1 + hydrogen atom ([H])", "enthalpy_of_homolysis_kcal_per_mol": 98.8}
{"bond": "C-H", "radicals_formed": "CCC([CH]O)c1ccncc1 + hydrogen atom ([H])", "enthalpy_of_homolysis_kcal_per_mol": 95.0}
{"bond": "C-O", "radicals_formed": "[CH2]C(CC)c1ccncc1 + hydroxyl radical ([OH])", "enthalpy_of_homolysis_kcal_per_mol": 94.9}
{"bond": "C-H", "radicals_formed": "CC[C](CO)c1ccncc1 + hydrogen atom ([H])", "enthalpy_of_homolysis_kcal_per_mol": 89.8}
{"bond": "C-C", "radicals_formed": "methyl radical ([CH3]) + [CH2]C(CO)c1ccncc1", "enthalpy_of_homolysis_kcal_per_mol": 89.8}
{"bond": "C-C", "radicals_formed": "ethyl radical ([CH2]C) + OC[CH]c1ccncc1", "enthalpy_of_homolysis_kcal_per_mol": 79.1}
{"bond": "C-C", "radicals_formed": "CC[CH]c1ccncc1 + [CH2]O", "enthalpy_of_homolysis_kcal_per_mol": 75.2}